## Effects of one substituent, calculated (gas phase, 298.15 K, from a machine-learned potential, ±2 kJ/mol)

### Bond dissociation enthalpy

| substituent | molecule | product | bond dissociation enthalpy (kJ/mol) |
| --- | --- | --- | --- |
| ethynyl | C#Cc1cccc(NCO)c1 | C#Cc1cc[c]c(NCO)c1 + [H] | 469 |
| phenyl | OCNc1cccc(-c2ccccc2)c1 | OCNc1[c]ccc(-c2ccccc2)c1 + [H] | 469 |
| hydroxymethyl | OCNc1cccc(CO)c1 | OCNc1[c]ccc(CO)c1 + [H] | 470 |
| methylthio | CSc1cccc(NCO)c1 | CSc1cc[c]c(NCO)c1 + [H] | 471 |
| amino | Nc1cccc(NCO)c1 | Nc1cc[c]c(NCO)c1 + [H] | 472 |
| H | OCNc1ccccc1 | OCNc1[c]cccc1 + [H] | 474 |
| acetyl | CC(=O)c1cccc(NCO)c1 | CC(=O)c1cc[c]c(NCO)c1 + [H] | 474 |
| trifluoromethyl | OCNc1cccc(C(F)(F)F)c1 | OCNc1[c]ccc(C(F)(F)F)c1 + [H] | 475 |

| substituent | molecule | product | bond dissociation enthalpy (kJ/mol) |
| --- | --- | --- | --- |
| cyano | CC(=O)NCC(C#N)CC=O | CC(=O)NC[C](C#N)CC=O + [H] | 386 |
| dimethylamino | CC(=O)NCC(CC=O)N(C)C | CC(=O)NC[C](CC=O)N(C)C + [H] | 386 |
| hydroxy | CC(=O)NCC(O)CC=O | CC(=O)NC[C](O)CC=O + [H] | 392 |
| methyl | CC(=O)NCC(C)CC=O | C[C](CC=O)CNC(C)=O + [H] | 407 |
| isopropyl | CC(=O)NCC(CC=O)C(C)C | CC(=O)NC[C](CC=O)C(C)C + [H] | 408 |
| H | CC(=O)NCCCC=O | CC(=O)NC[CH]CC=O + [H] | 417 |

### Deprotonation enthalpy

| substituent | molecule | product | deprotonation enthalpy (kJ/mol) |
| --- | --- | --- | --- |
| trifluoromethoxy | OCC(COC(F)(F)F)c1ccc(F)cc1 | [O-]CC(COC(F)(F)F)c1ccc(F)cc1 | 1495 |
| 4-aminophenyl | Nc1ccc(CC(CO)c2ccc(F)cc2)cc1 | Nc1ccc(CC(C[O-])c2ccc(F)cc2)cc1 | 1520 |
| isopropenyl | C=C(C)CC(CO)c1ccc(F)cc1 | C=C(C)CC(C[O-])c1ccc(F)cc1 | 1520 |
| propynyl | CC#CCC(CO)c1ccc(F)cc1 | CC#CCC(C[O-])c1ccc(F)cc1 | 1523 |
| aminomethyl | NCCC(CO)c1ccc(F)cc1 | NCCC(C[O-])c1ccc(F)cc1 | 1530 |
| isopropyl | CC(C)CC(CO)c1ccc(F)cc1 | CC(C)CC(C[O-])c1ccc(F)cc1 | 1530 |
| methoxy | COCC(CO)c1ccc(F)cc1 | COCC(C[O-])c1ccc(F)cc1 | 1532 |
| H | CC(CO)c1ccc(F)cc1 | CC(C[O-])c1ccc(F)cc1 | 1539 |